Calculated positions (Å) and forces (kcal/mol/Å, ±0.2), distorted molecules. Atoms in the order of the SMILES, hydrogens last

**COC[C@@H](C=O)Cc1ccc(C)cc1**

Energy above the relaxed shape: 65.4 kcal/mol

30
positions, forces
C -0.926 -1.753 3.110 -0.4 0.0 0.8
O 0.038 -0.783 2.772 0.2 0.0 -0.2
C 0.887 -1.246 1.743 -0.5 0.0 -0.1
C 1.878 -0.149 1.425 -0.6 -0.2 -1.0
C 2.856 -0.588 0.368 2.1 0.6 -2.1
O 2.880 -1.685 -0.136 -0.9 0.2 0.9
C 1.212 1.181 1.021 6.7 1.2 -10.2
C 0.294 1.051 -0.163 -84.5 -18.5 139.4
C 0.461 1.097 -1.416 333.2 67.5 -47.4
C -0.070 1.009 -2.559 -123.7 -23.4 -109.5
C -1.425 0.737 -2.383 -28.5 -5.6 -23.6
C -2.334 0.538 -3.563 -3.8 -0.2 2.0
C -1.908 0.632 -1.079 -5.5 -1.1 1.0
C -1.064 0.785 0.013 -23.2 -4.7 31.2
H -1.555 -1.330 3.889 0.3 -0.2 -0.3
H -0.453 -2.666 3.484 0.0 0.0 -0.1
H -1.544 -2.010 2.245 -0.2 0.1 -0.3
H 1.414 -2.153 2.057 0.0 0.1 -0.1
H 0.302 -1.498 0.851 0.3 -0.1 0.2
H 2.476 0.055 2.322 -0.3 0.6 -0.2
H 3.590 0.183 0.067 -0.6 -0.7 0.4
H 1.996 1.909 0.801 0.1 -0.1 -1.5
H 0.657 1.550 1.881 -1.9 -0.5 -2.1
H 1.823 1.385 -1.634 -73.5 -15.9 12.7
H 0.328 1.107 -3.561 9.1 1.6 10.1
H -3.353 0.842 -3.329 -0.4 -0.3 -0.8
H -1.994 1.113 -4.422 0.3 0.3 -0.2
H -2.361 -0.512 -3.858 0.1 -0.1 0.0
H -2.960 0.432 -0.917 1.0 0.2 -0.1
H -1.455 0.698 1.019 -5.0 -0.9 0.9

**Nc1ccc(-c2ccc(O)[nH]2)cc1**

Energy above the relaxed shape: 259.7 kcal/mol

23
positions, forces
N 3.485 -2.149 1.519 -23.8 -41.2 90.2
C 2.434 -1.491 1.054 -118.0 -161.1 22.2
C 1.033 -2.360 1.217 31.6 825.0 -525.6
C -0.141 -1.372 0.753 31.6 -147.2 66.9
C 0.027 -0.156 0.182 38.6 49.6 -92.9
C -1.167 0.679 -0.509 161.4 -217.8 114.8
C -2.287 0.100 -0.771 -145.8 70.2 -71.1
C -3.182 1.246 -1.285 179.6 49.0 58.7
C -2.216 2.394 -1.094 -88.0 -96.0 2.5
O -2.475 3.645 -1.385 106.7 40.0 14.4
N -1.028 1.920 -0.442 -27.9 207.6 -59.3
C 1.389 0.175 -0.239 13.0 44.3 26.2
C 2.610 -0.481 0.254 -266.5 -19.5 -62.7
H 4.298 -2.121 1.087 102.3 29.1 -59.7
H 3.362 -3.115 1.657 -16.6 -23.5 17.7
H 1.019 -2.960 1.663 -26.4 -633.7 466.4
H -1.154 -1.854 0.900 24.5 23.5 -4.3
H -2.783 -0.803 -0.841 10.8 -49.8 9.0
H -4.167 1.379 -1.544 -44.1 -1.7 -15.2
H -3.335 3.869 -1.542 -76.7 3.5 -10.3
H -0.132 2.489 -0.365 -44.0 -33.3 -4.8
H 1.651 1.222 -0.728 -23.0 -52.3 16.1
H 3.306 0.096 0.320 200.6 135.3 1.0